## Reaction enthalpies from bond strengths, calculated (gas phase, 298.15 K, bond dissociation enthalpies in kJ/mol, from a machine-learned potential, ±2 kJ/mol)

COCC1CC1CC#N + N -> N#CN + COCC1CC1C
Broken: C-C in COCC1CC1CC#N 495, N-H in N 449
Formed: C-N in N#CN 489, C-H in COCC1CC1C 413
ΔH = 944 - 902 = 42 kJ/mol